# Calculated tautomers (isolated molecules, 298.15 K, from a machine-learned potential, ±0.02 eV)

tautomer A: tautomer B; ΔH (A to B) (eV); ΔG (A to B) (eV)
- O=C(OCBr)c1cccc(O)c1: O=C1C=CC=C(C(=O)OCBr)C1; 0.736; 0.720
- O=C(OCBr)c1cccc(S)c1: O=C(OCBr)C1=CC=CC(=S)C1; 1.085; 1.081
- O=C(OCC(F)(F)F)c1cccc(O)c1: O=C1C=CC=C(C(=O)OCC(F)(F)F)C1; 0.802; 0.769
- O=C(OCC(F)(F)F)c1cccc(S)c1: O=C(OCC(F)(F)F)C1=CC=CC(=S)C1; 1.078; 1.077
- O=C(OCC1CC1)c1cccc(O)c1: O=C1C=CC=C(C(=O)OCC2CC2)C1; 0.788; 0.751
- O=C(OCCl)c1cccc(O)c1: O=C1C=CC=C(C(=O)OCCl)C1; 0.858; 0.808
- O=C(OCCl)c1cccc(S)c1: O=C(OCCl)C1=CC=CC(=S)C1; 1.076; 1.073
- O=C(OCO)c1cccc(S)c1: O=C(OCO)C1=CC=CC(=S)C1; 1.072; 1.070